Bonds broken and formed, computed (gas phase, 298.15 K, bond dissociation enthalpies in kcal/mol, ±0.5 kcal/mol)

C=C=CCCC#N + F (hydrogen fluoride) -> N#CCCC=C=CF + [H][H] (hydrogen): ΔH 25.3 kcal/mol
  broken: C-H in C=C=CCCC#N 90.3, F-H in F (hydrogen fluoride) 136.3
  formed: C-F in N#CCCC=C=CF 97.2, H-H in [H][H] (hydrogen) 104.1

C=C=CCCC(C)=O + OO (hydrogen peroxide) -> C=C=CCCO + CC(=O)O (acetic acid): ΔH -69.3 kcal/mol
  broken: C-C in C=C=CCCC(C)=O 84.4, O-O in OO (hydrogen peroxide) 50.1
  formed: C-O in C=C=CCCO 94.5, C-O in CC(=O)O (acetic acid) 109.3